## Enthalpies of homolysis, computed (gas phase, 298.15 K, some bonds left out, from a machine-learned potential, ±0.5 kcal/mol)

### C#CCCC(=O)ON=C

bond: radicals formed, enthalpy of homolysis (kcal/mol)
C-C: [C]#C + [CH2]CC(=O)ON=C, 125.2
C-C: C#C[CH2] + [CH2]C(=O)ON=C, 75.3
C-C: C#CC[CH2] + C=NO[C]=O, 92.3
C-O: C#CCC[C]=O + C=N[O], 72.2
N-O: C#CCCC([O])=O + C=[N], 50.5
C-H: [C]#CCCC(=O)ON=C + [H], 133.3
C-H: C#C[CH]CC(=O)ON=C + [H], 89.8
C-H: C#CC[CH]C(=O)ON=C + [H], 95.5
C-H: [CH]=NOC(=O)CCC#C + [H], 104.8

### C#CCCC(=O)ON=CCN

C-C: [C]#C + [CH2]CC(=O)ON=CCN, 125.3
C-C: C#C[CH2] + [CH2]C(=O)ON=CCN, 74.9
C-C: C#CC[CH2] + NCC=NO[C]=O, 92.0
C-O: C#CCC[C]=O + NCC=N[O], 72.8
N-O: C#CCCC([O])=O + [N]=CCN, 51.4
C-C: [CH]=NOC(=O)CCC#C + [CH2]N, 89.8
C-N: C#CCCC(=O)ON=C[CH2] + [NH2], 72.4
C-H: [C]#CCCC(=O)ON=CCN + [H], 133.0
C-H: C#C[CH]CC(=O)ON=CCN + [H], 89.4
C-H: C#CC[CH]C(=O)ON=CCN + [H], 95.6
C-H: C#CCCC(=O)ON=[C]CN + [H], 103.5
C-H: C#CCCC(=O)ON=C[CH]N + [H], 75.1
N-H: C#CCCC(=O)ON=CC[NH] + [H], 101.0

### C=C(C)CC(=O)ON=CCN

C-C: C=[C]CC(=O)ON=CCN + [CH3], 100.7
C-C: C=[C]C + [CH2]C(=O)ON=CCN, 94.4
C-C: [CH2]C(=C)C + NCC=NO[C]=O, 77.8
C-O: C=C(C)C[C]=O + NCC=N[O], 72.3
N-O: C=C(C)CC([O])=O + [N]=CCN, 50.5
C-C: [CH]=NOC(=O)CC(=C)C + [CH2]N, 90.0
C-N: [CH2]C=NOC(=O)CC(=C)C + [NH2], 72.4
C-H: [CH]=C(C)CC(=O)ON=CCN + [H], 112.2
C-H: [CH2]C(=C)CC(=O)ON=CCN + [H], 89.1
C-H: C=C(C)[CH]C(=O)ON=CCN + [H], 84.6
C-H: C=C(C)CC(=O)ON=[C]CN + [H], 103.0
C-H: C=C(C)CC(=O)ON=C[CH]N + [H], 78.7
N-H: C=C(C)CC(=O)ON=CC[NH] + [H], 101.2

### C=C(C)CC(=O)ON=CO

C-C: C=[C]CC(=O)ON=CO + [CH3], 101.2
C-C: C=[C]C + [CH2]C(=O)ON=CO, 94.4
C-C: [CH2]C(=C)C + O=[C]ON=CO, 79.0
C-O: C=C(C)C[C]=O + [O]N=CO, 81.3
N-O: C=C(C)CC([O])=O + [N]=CO, 55.8
C-O: [CH]=NOC(=O)CC(=C)C + [OH], 111.5
C-H: [CH]=C(C)CC(=O)ON=CO + [H], 112.3
C-H: [CH2]C(=C)CC(=O)ON=CO + [H], 89.4
C-H: C=C(C)[CH]C(=O)ON=CO + [H], 84.0
C-H: C=C(C)CC(=O)ON=[C]O + [H], 112.7
O-H: C=C(C)CC(=O)ON=C[O] + [H], 91.8

### C=C(C)CC(=O)ON=COC(F)(F)F

C-C: C=[C]CC(=O)ON=COC(F)(F)F + [CH3], 101.5
C-C: C=[C]C + [CH2]C(=O)ON=COC(F)(F)F, 94.2
C-C: [CH2]C(=C)C + O=[C]ON=COC(F)(F)F, 79.0
C-O: C=C(C)C[C]=O + [O]N=COC(F)(F)F, 76.0
N-O: C=C(C)CC([O])=O + [N]=COC(F)(F)F, 52.9
C-O: [CH]=NOC(=O)CC(=C)C + [O]C(F)(F)F, 103.0
C-O: C=C(C)CC(=O)ON=C[O] + F[C](F)F, 78.4
C-F: C=C(C)CC(=O)ON=CO[C](F)F + [F], 127.6
C-H: [CH]=C(C)CC(=O)ON=COC(F)(F)F + [H], 112.1
C-H: [CH2]C(=C)CC(=O)ON=COC(F)(F)F + [H], 88.9
C-H: C=C(C)[CH]C(=O)ON=COC(F)(F)F + [H], 82.9
C-H: C=C(C)CC(=O)ON=[C]OC(F)(F)F + [H], 109.7

### C=C(C)CC(=O)ON=CS

C-C: C=[C]CC(=O)ON=CS + [CH3], 101.2
C-C: C=[C]C + [CH2]C(=O)ON=CS, 94.4
C-C: [CH2]C(=C)C + O=[C]ON=CS, 78.6
C-O: C=C(C)C[C]=O + [O]N=CS, 74.6
N-O: C=C(C)CC([O])=O + [N]=CS, 51.5
C-S: [CH]=NOC(=O)CC(=C)C + [SH], 84.0
C-H: [CH]=C(C)CC(=O)ON=CS + [H], 112.5
C-H: [CH2]C(=C)CC(=O)ON=CS + [H], 89.4
C-H: C=C(C)[CH]C(=O)ON=CS + [H], 84.0
C-H: C=C(C)CC(=O)ON=[C]S + [H], 104.7
S-H: C=C(C)CC(=O)ON=C[S] + [H], 87.5

### C=CC=NOC(=O)CC(=O)O

C-C: [CH]=C + [CH]=NOC(=O)CC(=O)O, 111.9
N-O: C=CC=[N] + [O]C(=O)CC(=O)O, 54.2
C-O: C=CC=N[O] + O=[C]CC(=O)O, 73.3
C-C: C=CC=NO[C]=O + [CH2]C(=O)O, 85.1
C-C: [CH2]C(=O)ON=CC=C + O=[C]O, 86.6
C-O: C=CC=NOC(=O)C[C]=O + [OH], 109.2
C-H: [CH]=CC=NOC(=O)CC(=O)O + [H], 112.2
C-H: C=[C]C=NOC(=O)CC(=O)O + [H], 104.9
C-H: C=C[C]=NOC(=O)CC(=O)O + [H], 105.3
C-H: C=CC=NOC(=O)[CH]C(=O)O + [H], 93.0
O-H: C=CC=NOC(=O)CC([O])=O + [H], 110.7

### C=CCC(=O)ON=Cc1ccc(N)cc1

C-C: [CH]=C + [CH2]C(=O)ON=Cc1ccc(N)cc1, 96.2
C-C: [CH2]C=C + Nc1ccc(C=NO[C]=O)cc1, 75.9
C-O: C=CC[C]=O + Nc1ccc(C=N[O])cc1, 72.1
N-O: C=CCC([O])=O + [N]=Cc1ccc(N)cc1, 52.3
C-C: [CH]=NOC(=O)CC=C + Nc1cc[c]cc1, 114.6
C-N: C=CCC(=O)ON=Cc1cc[c]cc1 + [NH2], 105.5
C-H: [CH]=CCC(=O)ON=Cc1ccc(N)cc1 + [H], 111.2
C-H: C=[C]CC(=O)ON=Cc1ccc(N)cc1 + [H], 109.0
C-H: C=C[CH]C(=O)ON=Cc1ccc(N)cc1 + [H], 81.4
C-H: C=CCC(=O)ON=Cc1[c]cc(N)cc1 + [H], 113.0
C-H: C=CCC(=O)ON=Cc1c[c]c(N)cc1 + [H], 113.4
N-H: C=CCC(=O)ON=Cc1ccc([NH])cc1 + [H], 90.5